## Conformers (calculated, gas phase, atoms numbered as in the SMILES, hydrogens last, from a machine-learned potential, ±0.4 kJ/mol)

### C#Cn1nnnc1C#C[C@H](O)Br

conformer	shape	relative energy (kJ/mol)
1	C9-C10-O11-H15 -50°	0.0
2	C9-C10-O11-H15 -49°	0.1
3	C9-C10-O11-H15 -50°	0.3
4	C9-C10-O11-H15 -52°	1.5
5	C9-C10-O11-H15 -53°	2.0

### C=C[C@@H](C[C@@H](C=C)C(=C)C)C(=O)O

conformer	shape	relative energy (kJ/mol)
1	C1-C2-C3-C4 113°; C2-C3-C4-C5 -68°; C3-C4-C5-C6 177°; C4-C5-C6-C7 5°; C4-C5-C8-C9 127°	0.0
2	C1-C2-C3-C4 120°; C2-C3-C4-C5 -68°; C3-C4-C5-C6 178°; C4-C5-C6-C7 -120°; C4-C5-C8-C9 125°	3.1
3	C1-C2-C3-C4 -7°; C2-C3-C4-C5 -170°; C3-C4-C5-C6 69°; C4-C5-C6-C7 13°; C4-C5-C8-C9 120°	7.1
4	C1-C2-C3-C4 95°; C2-C3-C4-C5 54°; C3-C4-C5-C6 67°; C4-C5-C6-C7 -119°; C4-C5-C8-C9 -17°	9.9
5	C1-C2-C3-C4 102°; C2-C3-C4-C5 50°; C3-C4-C5-C6 59°; C4-C5-C6-C7 -122°; C4-C5-C8-C9 117°	10.7